Computed deprotonation enthalpies (isolated molecules, 298.15 K, ±0.5 kcal/mol)

C=CCC(=O)SCCCl

{"ion_formed": "C=C[CH-]C(=O)SCCCl", "atom": "C", "deprotonation_enthalpy_kcal_per_mol": 340.9}

C=CCCC(=O)SC

{"ion_formed": "C=CC[CH-]C(=O)SC", "atom": "C", "deprotonation_enthalpy_kcal_per_mol": 359.0}

C=CCCSC(=O)CB(O)O

{"ion_formed": "C=CCCSC(=O)[CH-]B(O)O", "atom": "C", "deprotonation_enthalpy_kcal_per_mol": 341.0}
{"ion_formed": "C=CCCSC(=O)CB([O-])O", "atom": "O", "deprotonation_enthalpy_kcal_per_mol": 353.4}